Reaction enthalpies from bond strengths (computed, gas phase, 298.15 K, bond dissociation enthalpies in kJ/mol, ±3 kJ/mol)

CC(=O)Nc1ccc(OC(C)=O)nc1 + N -> CC(=O)ON + CC(=O)Nc1cccnc1: ΔH 170.6 kJ/mol
  broken: O-C in CC(=O)Nc1ccc(OC(C)=O)nc1 414.5, N-H in N 448.6
  formed: O-N in CC(=O)ON 238.4, C-H in CC(=O)Nc1cccnc1 454.1